**Reaction enthalpies from bond strengths (calculated, isolated molecules, 298.15 K, bond dissociation enthalpies in kJ/mol, from a machine-learned potential, ±2 kJ/mol)**

CC(=O)On1cccc1 + Br → CC(=O)OBr + c1cc[nH]c1; broken O-N in CC(=O)On1cccc1 176.7, Br-H in Br 364.7; formed O-Br in CC(=O)OBr 177.8, N-H in c1cc[nH]c1 397.7; ΔH 541.4 - 575.5 = -34.1 kJ/mol

N#Cc1csc(F)n1 + [H][H] → F + N#Cc1cscn1; broken F-C in N#Cc1csc(F)n1 514.7, H-H in [H][H] 435.4; formed F-H in F 570.3, C-H in N#Cc1cscn1 471.5; ΔH 950.1 - 1041.8 = -91.7 kJ/mol